# Computed vibrations of C[C@@]1(Cl)Cc2cc([Si@](C)(CCl)CC(F)(F)F)ccc2O[C@@]1(F)Cl, C14H15Cl3F4OSi (isolated molecules, harmonic)

Harmonic vibrations (cm^-1): 12, 17, 23, 44, 53, 56, 89, 111, 113, 133, 149, 164, 175, 181, 184, 194, 210, 240, 261, 273, 278, 296, 309, 326, 344, 354, 369, 376, 411, 422, 446, 463, 509, 531, 539, 553, 573, 609, 628, 651, 665, 688, 700, 706, 729, 736, 762, 774, 797, 813, 822, 840, 850, 870, 894, 917, 926, 966, 978, 988, 1063, 1106, 1118, 1126, 1129, 1148, 1155, 1193, 1197, 1206, 1230, 1244, 1255, 1271, 1284, 1298, 1302, 1304, 1318, 1325, 1363, 1418, 1434, 1442, 1454, 1464, 1468, 1470, 1496, 1504, 1532, 1624, 1652, 3034, 3050, 3060, 3062, 3075, 3106, 3117, 3119, 3125, 3140, 3143, 3156, 3164, 3179, 3209
Zero-point energy: 7.341 eV
Entropy at 298.15 K (vibrations below 60 cm^-1 counted as 60): 685.5 J/(mol K)
Rotational constants (GHz): 0.375, 0.085, 0.083